Isomers, computed (gas phase, 298.15 K):

C10H16N3OP (±1 kJ/mol):

| isomer | enthalpy above the lowest of these (kJ/mol) |
| --- | --- |
| CC(=O)N[C@H](N)[P@@](C)c1ccc(N)cc1 | 0.0 |
| CC(=O)N[C@H](N)[P@](C)c1ccc(N)cc1 | 1.1 |

C10H16BN3O4 (±3 kJ/mol):

| isomer | enthalpy above the lowest of these (kJ/mol) |
| --- | --- |
| Cc1cc(C(N)=O)c(N(C)C)c(N(O)B(O)O)c1 | 0.0 |
| CO[C@H]1CCC[C@@H]1OCc1cnnnc1B(O)O | 203.6 |